Geometry (calculated, gas phase, Å, at the energy minimum)

21
C7H12N2
H -0.0710 1.8680 1.4428
C 0.3577 0.5927 -1.7415
C 0.3322 1.8140 0.4309
H -2.1753 0.6786 0.6093
H -2.1356 -0.1987 -0.9207
H 0.0541 1.5032 -2.2582
C 1.0260 -2.6037 1.0870
H 1.4467 0.5540 -1.7315
H 1.4187 1.7768 0.5016
N -0.1323 -0.9411 1.6594
H 1.5216 -3.5541 1.1832
C -0.2046 0.5935 -0.3233
N 0.3461 -2.1148 2.1160
C -1.7336 0.6622 -0.3877
H -0.6853 -0.3762 2.2760
H 1.4425 -1.8833 -0.9883
H -0.0126 -0.2605 -2.3093
C 0.9822 -1.7422 -0.0277
C 0.2197 -0.6664 0.3792
H -2.0459 1.5690 -0.9067
H 0.0489 2.7290 -0.0904
SMILES: CC(C)(C)c1ccn[nH]1